## Conformers (computed, isolated molecules, atoms numbered as in the SMILES, hydrogens last, from a machine-learned potential, ±0.004 eV)

### C=C(C)c1cc(CO)n[nH]1

conformer: shape | energy above the lowest (eV)
1: C1-C2-C4-C5 176°; C5-C6-C7-O8 -66°; C6-C7-O8-H19 -57° | 0.000
2: C1-C2-C4-C5 -1°; C5-C6-C7-O8 179°; C6-C7-O8-H19 0°; hydrogen bond O8-H···N9 2.06 Å | 0.011
3: C1-C2-C4-C5 -5°; C5-C6-C7-O8 69°; C6-C7-O8-H19 56° | 0.023
4: C1-C2-C4-C5 0°; C5-C6-C7-O8 0°; C6-C7-O8-H19 180° | 0.085

### C[C@@]12CCC[C@@H]1N[C@@H](C(=O)O)[C@@H](CN)C2

1: N7-C8-C9-O10 14°; C8-C9-O11-H28 -5°; C8-C12-C13-N14 -45°; C12-C13-N14-H32 -57°; C1 on C2 equatorial; C3 on C2 axial; C5 on C6 equatorial; C9 on C8 axial; C13 on C12 equatorial; hydrogen bond O11-H···N14 1.81 Å | 0.000
2: N7-C8-C9-O10 150°; C8-C9-O11-H28 8°; C8-C12-C13-N14 -58°; C12-C13-N14-H32 -81°; C1 on C2 equatorial; C3 on C2 axial; C5 on C6 equatorial; C9 on C8 axial; C13 on C12 equatorial; hydrogen bond O11-H···N7 1.94 Å | 0.122
3: N7-C8-C9-O10 38°; C8-C9-O11-H28 -178°; C8-C12-C13-N14 -58°; C12-C13-N14-H32 -161°; C1 on C2 equatorial; C3 on C2 axial; C5 on C6 equatorial; C9 on C8 axial; C13 on C12 equatorial | 0.123
4: N7-C8-C9-O10 121°; C8-C9-O11-H28 179°; C8-C12-C13-N14 -55°; C12-C13-N14-H32 70°; C1 on C2 equatorial; C3 on C2 axial; C5 on C6 equatorial; C9 on C8 axial; C13 on C12 equatorial | 0.159
5: N7-C8-C9-O10 120°; C8-C9-O11-H28 179°; C8-C12-C13-N14 -166°; C12-C13-N14-H32 53°; C1 on C2 equatorial; C3 on C2 axial; C5 on C6 equatorial; C9 on C8 axial; C13 on C12 equatorial | 0.160